Bond lengths and angles (calculated, gas phase, atoms numbered as in the SMILES, hydrogens last)

O=C(O)[C@H]1Cc2c(CCCO)cccc2C[C@@H]1Br:

bond	length (Å)
O1=C2	1.203
C2-O3	1.344
C2-C4	1.509
C4-C5	1.534
C5-C6	1.510
C6:C7	1.408
C7-C8	1.507
C8-C9	1.533
C9-C10	1.513
C10-O11	1.424
C7:C12	1.393
C12:C13	1.390
C13:C14	1.385
C14:C15	1.395
C15-C16	1.512
C16-C17	1.512
C17-Br18	1.955
C17-C4	1.517
C15:C6	1.399
O3-H19	0.966
C4-H20	1.090
C5-H21	1.091
C5-H22	1.093
C8-H23	1.089
C8-H24	1.091
C9-H25	1.092
C9-H26	1.091
C10-H27	1.093
C10-H28	1.094
O11-H29	0.958
C12-H30	1.082
C13-H31	1.081
C14-H32	1.083
C16-H33	1.093
C16-H34	1.090
C17-H35	1.088

angle	value (degrees)
O1-C2-O3	123.2
O1-C2-C4	124.3
O3-C2-C4	112.5
C2-C4-C5	108.1
C2-C4-C17	111.1
C5-C4-C17	108.3
C4-C5-C6	113.8
C5-C6-C7	120.0
C5-C6-C15	120.4
C7-C6-C15	119.6
C6-C7-C8	122.2
C6-C7-C12	119.2
C8-C7-C12	118.6
C7-C8-C9	113.4

O=C(O)[C@H]1Cc2cnncc2CCN1:

bond	length (Å)
O1=C2	1.202
C2-O3	1.347
C2-C4	1.526
C4-C5	1.534
C5-C6	1.500
C6:C7	1.396
C7:N8	1.329
N8:N9	1.332
N9:C10	1.329
C10:C11	1.397
C11-C12	1.499
C12-C13	1.527
C13-N14	1.464
N14-C4	1.449
C11:C6	1.385
O3-H15	0.966
C4-H16	1.094
C5-H17	1.091
C5-H18	1.088
C7-H19	1.083
C10-H20	1.083
C12-H21	1.090
C12-H22	1.093
C13-H23	1.095
C13-H24	1.089
N14-H25	1.011

angle	value (degrees)
O1-C2-O3	122.9
O1-C2-C4	125.0
O3-C2-C4	112.0
C2-C4-C5	112.3
C2-C4-N14	113.7
C5-C4-N14	112.9
C4-C5-C6	114.8
C5-C6-C7	121.0
C5-C6-C11	122.7
C7-C6-C11	116.3
C6-C7-N8	124.9
C7-N8-N9	118.8
N8-N9-C10	118.9
N9-C10-C11	125.0